Heats of reaction, computed (isolated molecules, 298.15 K, ±0.6 kcal/mol)

reaction: ΔH (kcal/mol) | ΔG (kcal/mol)
C=CCCOS(=O)(=O)O + Cl -> O=S(=O)(O)OCCCCCl: -15.4 | -3.6
C=CCCOS(=O)(=O)O + BrBr -> O=S(=O)(O)OCCC(Br)CBr: -29.9 | -18.0
C=CCCOS(=O)(=O)O + C=CC=C -> O=S(=O)(O)OCCC1CC=CCC1: -39.9 | -24.8
C=CCCOS(=O)(=O)O + Cl -> CC(Cl)CCOS(=O)(=O)O: -18.3 | -7.4
C=CCCOS(=O)(=O)O + ClCl -> C=CC(Cl)COS(=O)(=O)O + Cl: -28.5 | -27.9
C=CCCOS(=O)(=O)O + ClCl -> C=CCC(Cl)OS(=O)(=O)O + Cl: -28.8 | -28.4
C=CCCOS(=O)(=O)O + O -> C=CCCO + O=S(=O)(O)O: 4.7 | 3.4
C=CCCOS(=O)(=O)O + Br -> CC(Br)CCOS(=O)(=O)O: -20.5 | -9.2
C=CCOS(=O)(=O)O + ClCl -> C=CC(Cl)OS(=O)(=O)O + Cl: -27.7 | -27.4
C=CCOS(=O)(=O)O + Cl -> CC(Cl)COS(=O)(=O)O: -17.4 | -7.1
C=CCOS(=O)(=O)O + Br -> O=S(=O)(O)OCCCBr: -18.7 | -7.9
C=CCOS(=O)(=O)O + O -> CC(O)COS(=O)(=O)O: -17.8 | -5.4
C=CCOS(=O)(=O)O + O -> O=S(=O)(O)OCCCO: -13.7 | -1.5
C=CCOS(=O)(=O)O + Br -> CC(Br)COS(=O)(=O)O: -19.5 | -9.0
C=CCOS(=O)(=O)O + BrBr -> O=S(=O)(O)OCC(Br)CBr: -28.5 | -17.1
C=CCOS(=O)(=O)O + O -> C=CCO + O=S(=O)(O)O: 5.1 | 3.4
CC#CCOS(=O)(=O)O + ClCl -> O=S(=O)(O)OCC#CCCl + Cl: -23.7 | -22.6
CC#CCOS(=O)(=O)O + C -> CC#CC + COS(=O)(=O)O: 2.0 | 0.2
CC#CCOS(=O)(=O)O + ClCl -> CC#CC(Cl)OS(=O)(=O)O + Cl: -24.5 | -24.4
CC#CCOS(=O)(=O)O + [H][H] -> CC=CCOS(=O)(=O)O: -41.3 | -31.6
CC#CCOS(=O)(=O)O + C -> C#CC + CCOS(=O)(=O)O: 2.3 | 1.3
CC#CCOS(=O)(=O)O + O -> CC#CCO + O=S(=O)(O)O: 5.0 | 3.0
CC(=O)CCOS(=O)(=O)O + CN -> CN=C(C)CCOS(=O)(=O)O + O: -5.7 | -4.2
CC(=O)CCOS(=O)(=O)O + O -> CC(=O)CCO + O=S(=O)(O)O: 6.4 | 4.3
CC(=O)CCOS(=O)(=O)O + [H][H] -> CC(O)CCOS(=O)(=O)O: -14.1 | -4.7
CC(=O)CCOS(=O)(=O)O + C -> CC(C)=O + CCOS(=O)(=O)O: 5.1 | 1.4
CC(=O)CCOS(=O)(=O)O + O -> CC(O)(O)CCOS(=O)(=O)O: -5.6 | 7.2
CC(=O)CCOS(=O)(=O)O + CO -> COC(C)(O)CCOS(=O)(=O)O: -7.9 | 6.3
CC(=O)CCOS(=O)(=O)O + C -> CCC(C)=O + COS(=O)(=O)O: 8.3 | 4.4
CC(=O)CCOS(=O)(=O)O + C#N -> CC(O)(C#N)CCOS(=O)(=O)O: -13.2 | 0.0